**Conformers (calculated, isolated molecules, atoms numbered as in the SMILES, hydrogens last, ±0.004 eV)**

NS(=O)(=O)[C@@H]1N[C@@H](/N=N/c2cnn(C(F)F)c2Cl)[C@H](O)O1

conformer: shape, relative energy (eV)
1: H22-N1-S2-O3 -42°; N1-S2-C5-N6 174°; N6-C7-N8-N9 -124°; N8-N9-C10-C11 178°; N12-N13-C14-F15 -121°; hydrogen bond O20-H···O4 1.96 Å, 0.000
2: H22-N1-S2-O3 152°; N1-S2-C5-N6 174°; N6-C7-N8-N9 -137°; N8-N9-C10-C11 -180°; N12-N13-C14-F15 -122°; hydrogen bond O20-H···O4 1.95 Å, 0.027
3: H22-N1-S2-O3 179°; N1-S2-C5-N6 34°; N6-C7-N8-N9 -122°; N8-N9-C10-C11 1°; N12-N13-C14-F15 121°; hydrogen bond N1-H···O20 2.18 Å, 0.054
4: H22-N1-S2-O3 -159°; N1-S2-C5-N6 19°; N6-C7-N8-N9 -120°; N8-N9-C10-C11 -2°; N12-N13-C14-F15 121°, 0.128
5: H22-N1-S2-O3 127°; N1-S2-C5-N6 37°; N6-C7-N8-N9 -130°; N8-N9-C10-C11 1°; N12-N13-C14-F15 -122°, 0.144

CO[C@@](O)(CS)c1ccc(C#N)cc1

1: C1-O2-C3-O4 55°; O2-C3-O4-H18 74°; O2-C3-C5-S6 -68°; C3-C5-S6-H21 63°; O2-C3-C7-C8 143°, 0.000
2: C1-O2-C3-O4 55°; O2-C3-O4-H18 69°; O2-C3-C5-S6 -66°; C3-C5-S6-H21 -117°; O2-C3-C7-C8 -41°, 0.076
3: C1-O2-C3-O4 58°; O2-C3-O4-H18 69°; O2-C3-C5-S6 -177°; C3-C5-S6-H21 -69°; O2-C3-C7-C8 -42°, 0.166
4: C1-O2-C3-O4 55°; O2-C3-O4-H18 62°; O2-C3-C5-S6 59°; C3-C5-S6-H21 -64°; O2-C3-C7-C8 150°, 0.170
5: C1-O2-C3-O4 -66°; O2-C3-O4-H18 -60°; O2-C3-C5-S6 54°; C3-C5-S6-H21 65°; O2-C3-C7-C8 -21°, 0.172

O=C(/C=C(\O)c1ccncc1)CC(F)F

1: O1-C2-C3-C4 1°; C3-C4-O5-H17 0°; C3-C4-C6-C7 164°; O1-C2-C12-C13 43°; C2-C12-C13-F14 68°; hydrogen bond O5-H···O1 1.63 Å, 0.000
2: O1-C2-C3-C4 0°; C3-C4-O5-H17 0°; C3-C4-C6-C7 -15°; O1-C2-C12-C13 -32°; C2-C12-C13-F14 -70°; hydrogen bond O5-H···O1 1.64 Å, 0.002
3: O1-C2-C3-C4 -1°; C3-C4-O5-H17 0°; C3-C4-C6-C7 18°; O1-C2-C12-C13 120°; C2-C12-C13-F14 -48°; hydrogen bond O5-H···O1 1.64 Å, 0.055
4: O1-C2-C3-C4 0°; C3-C4-O5-H17 0°; C3-C4-C6-C7 -7°; O1-C2-C12-C13 111°; C2-C12-C13-F14 68°; hydrogen bond O5-H···O1 1.63 Å, 0.062
5: O1-C2-C3-C4 0°; C3-C4-O5-H17 0°; C3-C4-C6-C7 -165°; O1-C2-C12-C13 160°; C2-C12-C13-F14 67°; hydrogen bond O5-H···O1 1.62 Å, 0.070

C#Cc1nncc(N(CCC)[C@@H]2CCC[C@@H](CC)[C@@H]2N)n1

1: C6-C7-N8-C9 -6°; C7-N8-C9-C10 97°; N8-C9-C10-C11 -60°; C7-N8-C12-C13 -154°; C15-C16-C17-C18 -174°; N8 on C12 equatorial; C17 on C16 axial; N20 on C19 axial, 0.000
2: C6-C7-N8-C9 10°; C7-N8-C9-C10 73°; N8-C9-C10-C11 -178°; C7-N8-C12-C13 43°; C15-C16-C17-C18 -73°; N8 on C12 equatorial; C17 on C16 axial; N20 on C19 axial; hydrogen bond N20-H···N21 2.11 Å, 0.171
3: C6-C7-N8-C9 -7°; C7-N8-C9-C10 98°; N8-C9-C10-C11 -61°; C7-N8-C12-C13 -155°; C15-C16-C17-C18 -164°, 0.193
4: C6-C7-N8-C9 -3°; C7-N8-C9-C10 77°; N8-C9-C10-C11 64°; C7-N8-C12-C13 -164°; C15-C16-C17-C18 -179°, 0.244
5: C6-C7-N8-C9 -172°; C7-N8-C9-C10 -85°; N8-C9-C10-C11 170°; C7-N8-C12-C13 -160°; C15-C16-C17-C18 50°; N8 on C12 equatorial; C17 on C16 axial; N20 on C19 axial, 0.253

C#Cc1nncc(N(CCC)[C@@H]2CCC[C@@H](CC)[C@H]2N)n1

1: C6-C7-N8-C9 172°; C7-N8-C9-C10 86°; N8-C9-C10-C11 -179°; C7-N8-C12-C13 -139°; C15-C16-C17-C18 -64°; N8 on C12 equatorial; C17 on C16 axial; N20 on C19 equatorial, 0.000
2: C6-C7-N8-C9 11°; C7-N8-C9-C10 71°; N8-C9-C10-C11 179°; C7-N8-C12-C13 -159°; C15-C16-C17-C18 179°; N8 on C12 axial; C17 on C16 equatorial; N20 on C19 axial, 0.056
3: C6-C7-N8-C9 171°; C7-N8-C9-C10 89°; N8-C9-C10-C11 -178°; C7-N8-C12-C13 73°; C15-C16-C17-C18 -58°; N8 on C12 equatorial; C17 on C16 axial; N20 on C19 equatorial, 0.066
4: C6-C7-N8-C9 -175°; C7-N8-C9-C10 73°; N8-C9-C10-C11 59°; C7-N8-C12-C13 -137°; C15-C16-C17-C18 76°; N8 on C12 equatorial; C17 on C16 axial; N20 on C19 equatorial, 0.156
5: C6-C7-N8-C9 170°; C7-N8-C9-C10 106°; N8-C9-C10-C11 -69°; C7-N8-C12-C13 68°; C15-C16-C17-C18 74°; N8 on C12 equatorial; C17 on C16 axial; N20 on C19 equatorial, 0.202

C#Cc1nncc(N(CCC)[C@@H]2CCC[C@H](CC)[C@@H]2N)n1

1: C6-C7-N8-C9 -171°; C7-N8-C9-C10 -87°; N8-C9-C10-C11 171°; C7-N8-C12-C13 -161°; C15-C16-C17-C18 179°; N8 on C12 equatorial; C17 on C16 equatorial; N20 on C19 axial, 0.000
2: C6-C7-N8-C9 12°; C7-N8-C9-C10 66°; N8-C9-C10-C11 61°; C7-N8-C12-C13 34°; C15-C16-C17-C18 179°; N8 on C12 equatorial; C17 on C16 equatorial; N20 on C19 axial, 0.143
3: C6-C7-N8-C9 -4°; C7-N8-C9-C10 80°; N8-C9-C10-C11 -177°; C7-N8-C12-C13 -154°; C15-C16-C17-C18 173°, 0.219
4: C6-C7-N8-C9 -8°; C7-N8-C9-C10 -63°; N8-C9-C10-C11 -60°; C7-N8-C12-C13 -135°; C15-C16-C17-C18 -36°; N8 on C12 equatorial; C17 on C16 equatorial; N20 on C19 axial, 0.239